## Computed effects of one substituent (isolated molecules, 298.15 K, machine-learned potential, ±0.02 eV)

### Addition of hydrogen cyanide to the carbonyl group with C#N

substituent	molecule	product	reaction enthalpy (eV)
amino	NCC(=O)CS	N#CC(O)(CN)CS	-0.631
acetamido	CC(=O)NCC(=O)CS	CC(=O)NCC(O)(C#N)CS	-0.622
methoxy	COCC(=O)CS	COCC(O)(C#N)CS	-0.614
vinyl	C=CCC(=O)CS	C=CCC(O)(C#N)CS	-0.605
carboxy	O=C(O)CC(=O)CS	N#CC(O)(CS)CC(=O)O	-0.602
hydroxy	O=C(CO)CS	N#CC(O)(CO)CS	-0.597
chloro	O=C(CS)CCl	N#CC(O)(CS)CCl	-0.595
ethynyl	C#CCC(=O)CS	C#CCC(O)(C#N)CS	-0.592
nitro	O=C(CS)C[N+](=O)[O-]	N#CC(O)(CS)C[N+](=O)[O-]	-0.590
methyl	CCC(=O)CS	CCC(O)(C#N)CS	-0.580
H	CC(=O)CS	CC(O)(C#N)CS	-0.578
methoxycarbonyl	COC(=O)CC(=O)CS	COC(=O)CC(O)(C#N)CS	-0.570
bromo	O=C(CS)CBr	N#CC(O)(CS)CBr	-0.548
methylsulfonyl	CS(=O)(=O)CC(=O)CS	CS(=O)(=O)CC(O)(C#N)CS	-0.547
acetoxy	CC(=O)OCC(=O)CS	CC(=O)OCC(O)(C#N)CS	-0.545
benzyl	O=C(CS)CCc1ccccc1	N#CC(O)(CS)CCc1ccccc1	-0.544
cyclopropyl	O=C(CS)CC1CC1	N#CC(O)(CS)CC1CC1	-0.542
ethyl	CCCC(=O)CS	CCCC(O)(C#N)CS	-0.531
methylthio	CSCC(=O)CS	CSCC(O)(C#N)CS	-0.525
tert-butyl	CC(C)(C)CC(=O)CS	CC(C)(C)CC(O)(C#N)CS	-0.481

### Bond dissociation enthalpy

substituent	molecule	product	bond dissociation enthalpy (eV)
ethyl	CCC1CCCC1 (ethylcyclopentane)	CCC1C[CH]CC1 + [H]	4.163
H	C1CCCC1 (cyclopentane)	[CH]1CCCC1 + [H]	4.166
methoxy	COC1CCCC1 (methoxycyclopentane)	COC1C[CH]CC1 + [H]	4.167
phenyl	c1ccc(C2CCCC2)cc1 (phenylcyclopentane)	[CH]1CCC(c2ccccc2)C1 + [H]	4.170
hydroxymethyl	OCC1CCCC1 (hydroxymethylcyclopentane)	OCC1C[CH]CC1 + [H]	4.170
vinyl	C=CC1CCCC1 (vinylcyclopentane)	C=CC1C[CH]CC1 + [H]	4.172
ethynyl	C#CC1CCCC1 (ethynylcyclopentane)	C#CC1C[CH]CC1 + [H]	4.172
trifluoromethyl	FC(F)(F)C1CCCC1 (trifluoromethylcyclopentane)	FC(F)(F)C1C[CH]CC1 + [H]	4.176
methylthio	CSC1CCCC1 (methylthiocyclopentane)	CSC1C[CH]CC1 + [H]	4.179
fluoro	FC1CCCC1 (fluorocyclopentane)	FC1C[CH]CC1 + [H]	4.187
acetoxy	CC(=O)OC1CCCC1 (acetoxycyclopentane)	CC(=O)OC1C[CH]CC1 + [H]	4.187
amino	NC1CCCC1 (aminocyclopentane)	NC1C[CH]CC1 + [H]	4.188
methoxycarbonyl	COC(=O)C1CCCC1 (methoxycarbonylcyclopentane)	COC(=O)C1C[CH]CC1 + [H]	4.190
carboxy	O=C(O)C1CCCC1 (carboxycyclopentane)	O=C(O)C1C[CH]CC1 + [H]	4.198
chloro	ClC1CCCC1 (chlorocyclopentane)	ClC1C[CH]CC1 + [H]	4.199
formyl	O=CC1CCCC1 (formylcyclopentane)	O=CC1C[CH]CC1 + [H]	4.201
bromo	BrC1CCCC1 (bromocyclopentane)	BrC1C[CH]CC1 + [H]	4.201
carbamoyl	NC(=O)C1CCCC1 (carbamoylcyclopentane)	NC(=O)C1C[CH]CC1 + [H]	4.210
nitro	O=[N+]([O-])C1CCCC1 (nitrocyclopentane)	O=[N+]([O-])C1C[CH]CC1 + [H]	4.226
methylsulfonyl	CS(=O)(=O)C1CCCC1 (methylsulfonylcyclopentane)	CS(=O)(=O)C1C[CH]CC1 + [H]	4.255

### Proton affinity

substituent	molecule	product	proton affinity (eV)
formyl	O=CC(=O)C(=O)CCO	O=CC(=[OH+])C(=O)CCO	8.101
allyl	C=CCC(=O)C(=O)CCO	C=CCC(=[OH+])C(=O)CCO	8.773
methoxy	COC(=O)C(=O)CCO	COC(=[OH+])C(=O)CCO	8.796
4-cyanophenyl	N#Cc1ccc(C(=O)C(=O)CCO)cc1	N#Cc1ccc(C(=[OH+])C(=O)CCO)cc1	8.818
phenoxy	O=C(CCO)C(=O)Oc1ccccc1	O=C(CCO)C(=[OH+])Oc1ccccc1	8.848
4-(trifluoromethyl)phenyl	O=C(CCO)C(=O)c1ccc(C(F)(F)F)cc1	O=C(CCO)C(=[OH+])c1ccc(C(F)(F)F)cc1	8.898
benzyl	O=C(CCO)C(=O)Cc1ccccc1	O=C(CCO)C(=[OH+])Cc1ccccc1	8.921